Geometry of O=C(O)c1cnnc(/C=N\O)c1, C6H5N3O3 (computed, gas phase, Å, at the energy minimum):

Rotational constants (GHz): 1.573, 0.657, 0.464

17
O=C(O)c1cnnc(/C=N\O)c1 C6H5N3O3
O 2.13 0.96 1.75
C 1.97 1.27 0.60
O 2.75 2.14 -0.06
C 0.88 0.73 -0.26
C 0.74 1.07 -1.60
N -0.24 0.59 -2.37
N -1.13 -0.24 -1.85
C -1.05 -0.61 -0.56
C -2.14 -1.53 -0.21
N -2.44 -2.11 0.90
O -1.56 -1.79 1.94
C -0.04 -0.14 0.29
H 3.42 2.43 0.57
H 1.43 1.74 -2.09
H -2.81 -1.77 -1.02
H -1.93 -2.29 2.67
H 0.02 -0.44 1.32